Distorted molecules, computed positions (Å) and forces (kJ/mol/Å, ±0.9). Atoms in the order of the SMILES, hydrogens last

# CS[C@H]1C=C[C@@H](OC(F)(F)F)C=C1

Energy above the relaxed shape: 35.6 kJ/mol

atom,x (Å),y (Å),z (Å),Fx (kJ/mol/Å),Fy (kJ/mol/Å),Fz (kJ/mol/Å)
C1,-0.299,-2.608,-0.073,-2.5,-2.7,-0.3
S2,-0.169,-2.470,-1.864,7.4,3.8,4.1
C3,0.045,-0.657,-2.034,-143.2,10.5,-0.6
C4,-1.163,0.050,-1.522,-42.2,-7.1,-14.4
C5,-1.139,0.869,-0.470,2.0,-2.9,-5.7
C6,0.116,1.199,0.266,3.2,23.8,30.8
O7,-0.022,0.684,1.634,-1.1,2.9,5.2
C8,0.043,1.607,2.595,-2.8,-0.4,-2.9
F9,-0.923,2.532,2.489,0.7,0.0,0.4
F10,1.205,2.278,2.591,0.0,-0.7,0.2
F11,-0.085,1.010,3.766,0.5,-0.8,0.8
C12,1.346,0.594,-0.326,-80.7,191.6,234.3
C13,1.220,-0.184,-1.336,453.2,-310.8,-330.8
H14,0.608,-2.262,0.415,1.7,0.3,-0.7
H15,-1.154,-2.050,0.302,0.1,-0.3,-0.3
H16,-0.440,-3.666,0.136,0.3,2.1,-0.3
H17,0.123,-0.536,-3.116,13.0,4.6,6.2
H18,-2.099,-0.166,-2.022,-3.9,2.8,2.9
H19,-2.047,1.332,-0.108,0.0,0.0,0.1
H20,0.231,2.281,0.340,-3.7,2.1,1.1
H21,2.284,0.853,0.146,3.4,-11.4,-14.9
H22,2.228,-0.649,-1.766,-205.5,92.7,85.2

# C#C/C(CC#N)=N/O

Energy above the relaxed shape: 185.7 kJ/mol

atom,x (Å),y (Å),z (Å),Fx (kJ/mol/Å),Fy (kJ/mol/Å),Fz (kJ/mol/Å)
C1,0.484,2.234,-1.578,-31.1,-348.9,297.3
C2,0.452,1.120,-0.876,76.2,1272.6,-832.2
C3,0.503,0.013,-0.241,-3.7,-629.7,119.9
C4,-0.221,0.002,0.975,-195.4,-161.4,456.0
C5,-1.694,-0.418,0.933,882.4,222.6,-49.9
N6,-2.782,-0.578,0.989,-720.0,-132.6,28.3
N7,0.955,-1.060,-0.813,83.0,-6.6,-91.4
O8,0.801,-2.195,-0.070,-173.7,275.1,279.2
H9,0.452,3.304,-2.018,4.9,-256.7,97.8
H10,-0.123,0.951,1.522,-40.9,-20.4,-40.4
H11,0.237,-0.746,1.663,-23.6,36.0,-38.6
H12,1.125,-2.863,-0.578,142.1,-250.0,-226.1

# C/N=C(/Cc1cccs1)c1ccc(N)cc1

Energy above the relaxed shape: 59.5 kJ/mol

atom,x (Å),y (Å),z (Å),Fx (kJ/mol/Å),Fy (kJ/mol/Å),Fz (kJ/mol/Å)
C1,-1.591,0.949,2.907,-1.2,-1.5,1.1
N2,-0.432,0.078,2.806,-1.9,1.1,2.3
C3,0.238,0.033,1.724,0.7,0.3,-3.5
C4,1.433,-0.896,1.679,0.3,-0.8,-1.4
C5,1.201,-2.019,0.714,0.7,1.1,0.3
C6,1.751,-2.204,-0.524,-1.1,1.1,2.5
C7,1.237,-3.347,-1.198,3.1,0.8,-3.8
C8,0.299,-4.006,-0.459,-0.6,-0.3,2.9
S9,0.038,-3.243,1.053,-0.2,0.0,-1.7
C10,-0.064,0.753,0.455,1.3,-0.2,4.8
C11,-1.253,0.525,-0.236,0.0,-1.7,-2.7
C12,-1.513,1.159,-1.442,-6.4,-0.9,-4.5
C13,-0.589,2.053,-1.987,10.2,24.2,1.4
N14,-0.822,2.648,-3.226,236.6,360.5,-81.2
C15,0.603,2.286,-1.300,3.9,-4.0,6.9
C16,0.863,1.634,-0.102,0.4,0.4,-5.6
H17,-1.560,1.442,3.877,0.4,-0.2,-0.1
H18,-1.659,1.701,2.120,0.2,0.4,-1.0
H19,-2.494,0.337,2.887,1.1,0.6,0.0
H20,2.318,-0.347,1.347,-1.1,-0.6,0.6
H21,1.608,-1.263,2.689,0.7,-0.2,-0.3
H22,2.491,-1.535,-0.937,-0.2,-0.4,-0.1
H23,1.550,-3.662,-2.181,-0.8,-0.2,1.6
H24,-0.243,-4.900,-0.714,-0.7,-0.8,-0.6
H25,-1.977,-0.172,0.166,0.4,0.6,-0.1
H26,-2.434,0.954,-1.973,0.7,0.8,1.8
H27,-1.795,2.728,-3.474,0.9,22.6,-1.0
H28,-0.232,3.686,-3.404,-245.8,-403.7,80.9
H29,1.332,2.973,-1.711,-2.1,0.5,-0.1
H30,1.797,1.824,0.410,0.5,0.7,0.6